## Vibrations (computed, gas phase, harmonic)

### O=C[C@H]1CCC=C1c1cccs1, C10H10OS

Frequencies (harmonic, cm-1): 47, 69, 81, 115, 136, 240, 256, 314, 351, 387, 473, 481, 561, 603, 650, 665, 711, 759, 814, 823, 853, 862, 880, 917, 922, 938, 966, 1021, 1036, 1072, 1083, 1102, 1114, 1188, 1218, 1249, 1271, 1280, 1290, 1324, 1345, 1364, 1388, 1412, 1476, 1489, 1506, 1560, 1671, 1777, 2909, 3030, 3041, 3056, 3084, 3121, 3190, 3214, 3228, 3254
Zero-point energy: 4.726 eV
Entropy at 298.15 K (vibrations below 60 cm^-1 counted as 60): 434.9 J/(mol K)
Rotational constants (GHz): 1.354, 0.632, 0.450

### O=[N+]([O-])C1=CCCC1, C5H7NO2

Frequencies (harmonic, cm-1): 65, 139, 206, 229, 397, 417, 533, 624, 734, 790, 826, 862, 898, 917, 926, 972, 1046, 1073, 1125, 1166, 1238, 1243, 1279, 1331, 1339, 1371, 1402, 1488, 1495, 1514, 1579, 1693, 3036, 3055, 3069, 3096, 3117, 3131, 3237
Zero-point energy: 3.264 eV
Entropy at 298.15 K (vibrations below 60 cm^-1 counted as 60): 350.9 J/(mol K)
Rotational constants (GHz): 4.687, 1.554, 1.200